## Reaction thermochemistry (computed, gas phase, 298.15 K, ±0.03 eV)

reaction: reaction enthalpy (eV)
- CS(=O)c1ccc(C(N)=O)o1 + ClCl -> CS(=O)c1oc(C(N)=O)cc1Cl + Cl: -1.074
- CCOC(=O)c1cccc(S(C)(=O)=O)c1 + C -> CC + COC(=O)c1cccc(S(C)(=O)=O)c1: 0.251
- COCCN(C)C(=O)C[Si](C)(C)C + C -> COCCN(C)C(C)=O + C[Si](C)(C)C: 0.160
- COC(C)CCF + C -> CC + COCCCF: 0.253
- CC(C)(C)CSCC#N + OO -> CC(C)(C)CS(=O)CC#N + O: -2.194
- O=C(OCS)OCC1CCC1 + ClCl -> O=C(OCS)OC(Cl)C1CCC1 + Cl: -1.352